**Computed geometry and vibrations of CN[C@@H]1COC[C@H]1N(C)C, C7H16N2O (isolated molecules, Å, at the energy minimum)**

Vibrational wavenumbers, cm⁻¹: 49, 102, 127, 188, 200, 226, 259, 263, 280, 296, 364, 391, 434, 455, 532, 674, 754, 793, 814, 901, 953, 970, 1001, 1019, 1058, 1074, 1086, 1104, 1122, 1141, 1155, 1174, 1190, 1212, 1233, 1247, 1269, 1295, 1308, 1336, 1345, 1374, 1395, 1418, 1446, 1461, 1475, 1487, 1488, 1501, 1503, 1506, 1511, 1517, 1524, 1528, 2941, 2945, 2972, 2977, 2994, 3016, 3067, 3075, 3081, 3083, 3104, 3115, 3127, 3128, 3148, 3516
Zero-point energy: 148.4 kcal/mol
Entropy at 298.15 K (vibrations below 60 cm^-1 counted as 60): 421.3 J/(mol K)
Rotational constants (GHz): 1.521, 1.325, 0.850

26
C7H16N2O
H -0.2070 2.0416 -1.8601
H -2.1204 -0.7547 -1.6459
H 0.7741 2.8017 1.5104
N -0.2746 -1.9862 0.6248
H -1.0343 -2.6350 0.4632
H -0.1335 3.2751 -0.5956
H 1.5605 -0.3974 0.2380
C 0.6804 1.7298 1.3405
H 0.7705 -1.1968 2.2551
H 0.0029 -2.7526 2.5454
C -0.1225 -1.7881 2.0582
H -1.3028 1.9530 -0.4745
H 1.5565 0.5252 -2.3488
H -0.9743 -1.2688 2.5165
H -1.2555 -0.1141 0.4573
H 1.5299 -1.2129 -1.9494
N 0.7458 1.4666 -0.0831
C 1.0016 -0.2603 -1.8422
H -0.2599 1.3967 1.8063
H -1.0014 -2.1409 -1.6793
C -1.0869 -1.0626 -1.4997
H 1.5073 1.2303 1.8445
O -0.2897 -0.3513 -2.4295
C -0.5490 -0.7478 -0.0947
C -0.2809 2.2136 -0.7904
C 0.7634 0.0358 -0.3668